## Conformers (calculated, gas phase, atoms numbered as in the SMILES, hydrogens last, ±0.004 eV)

### C=C[C@@H](N/C=C\Br)[N+](=O)[O-]

conformer: shape | relative energy (eV)
1: C1-C2-C3-N4 14°; C2-C3-N4-C5 -168°; C3-N4-C5-C6 -154°; C2-C3-N8-O9 76° | 0.000
2: C1-C2-C3-N4 -117°; C2-C3-N4-C5 -170°; C3-N4-C5-C6 -153°; C2-C3-N8-O9 -89° | 0.029
3: C1-C2-C3-N4 133°; C2-C3-N4-C5 -175°; C3-N4-C5-C6 -153°; C2-C3-N8-O9 98° | 0.037
4: C1-C2-C3-N4 25°; C2-C3-N4-C5 59°; C3-N4-C5-C6 159°; C2-C3-N8-O9 128° | 0.104
5: C1-C2-C3-N4 122°; C2-C3-N4-C5 53°; C3-N4-C5-C6 158°; C2-C3-N8-O9 120° | 0.128

### C=C[C@@H](N/C=C/Br)c1ccc(N)cc1

1: C1-C2-C3-N4 -6°; C2-C3-N4-C5 -82°; C3-N4-C5-C6 18°; C2-C3-C8-C9 133°; C10-C11-N12-H24 26° | 0.000
2: C1-C2-C3-N4 -124°; C2-C3-N4-C5 -172°; C3-N4-C5-C6 7°; C2-C3-C8-C9 88°; C10-C11-N12-H24 27° | 0.022
3: C1-C2-C3-N4 11°; C2-C3-N4-C5 -174°; C3-N4-C5-C6 11°; C2-C3-C8-C9 103°; C10-C11-N12-H24 155° | 0.060
4: C1-C2-C3-N4 120°; C2-C3-N4-C5 -66°; C3-N4-C5-C6 -142°; C2-C3-C8-C9 105°; C10-C11-N12-H24 156° | 0.063
5: C1-C2-C3-N4 117°; C2-C3-N4-C5 65°; C3-N4-C5-C6 -141°; C2-C3-C8-C9 -165°; C10-C11-N12-H24 -157° | 0.102